# Bond lengths and angles of CC(C)[SiH2]OCS (computed, isolated molecules, atoms numbered as in the SMILES, hydrogens last)

bond: length (Å)
C1-C2: 1.530
C2-C3: 1.531
C2-Si4: 1.859
Si4-O5: 1.647
O5-C6: 1.405
C6-S7: 1.800

angle: value (degrees)
C1-C2-C3: 111.1
C1-C2-Si4: 111.5
C3-C2-Si4: 110.3
C2-Si4-O5: 107.5
Si4-O5-C6: 122.4
O5-C6-S7: 111.6